Conformers (computed, isolated molecules, atoms numbered as in the SMILES, hydrogens last, machine-learned potential, ±0.004 eV):

**NN[C@@H]1CCCC[C@@H]1/N=C/c1ccncc1**

conformer: shape | ΔE (eV)
1: H17-N1-N2-C3 -86°; N1-N2-C3-C4 -73°; C7-C8-N9-C10 115°; N9-C10-C11-C12 3°; N2 on C3 axial; N9 on C8 equatorial | 0.000
2: H17-N1-N2-C3 36°; N1-N2-C3-C4 -156°; C7-C8-N9-C10 121°; N9-C10-C11-C12 -175°; N2 on C3 axial; N9 on C8 equatorial | 0.037
3: H17-N1-N2-C3 83°; N1-N2-C3-C4 -166°; C7-C8-N9-C10 114°; N9-C10-C11-C12 -178°; N2 on C3 axial; N9 on C8 equatorial; hydrogen bond N1-H···N9 2.14 Å | 0.054
4: H17-N1-N2-C3 -30°; N1-N2-C3-C4 -70°; C7-C8-N9-C10 1°; N9-C10-C11-C12 178°; N2 on C3 axial; N9 on C8 equatorial | 0.070

**NN[C@@H]1CCCC[C@H]1/N=C/c1ccncc1**

1: H17-N1-N2-C3 -31°; N1-N2-C3-C4 -70°; C7-C8-N9-C10 -112°; N9-C10-C11-C12 179°; N2 on C3 equatorial; N9 on C8 equatorial | 0.000
2: H17-N1-N2-C3 -84°; N1-N2-C3-C4 -150°; C7-C8-N9-C10 -116°; N9-C10-C11-C12 -1°; N2 on C3 equatorial; N9 on C8 equatorial | 0.030
3: H17-N1-N2-C3 88°; N1-N2-C3-C4 -70°; C7-C8-N9-C10 -117°; N9-C10-C11-C12 179°; N2 on C3 axial; N9 on C8 axial | 0.103
4: H17-N1-N2-C3 -82°; N1-N2-C3-C4 -150°; C7-C8-N9-C10 -116°; N9-C10-C11-C12 -178°; N2 on C3 equatorial; N9 on C8 equatorial | 0.123
5: H17-N1-N2-C3 -90°; N1-N2-C3-C4 -74°; C7-C8-N9-C10 58°; N9-C10-C11-C12 4°; N2 on C3 equatorial; N9 on C8 equatorial | 0.168

**NN[C@@H]1CCCC[C@H]1/N=C\c1ccncc1**

1: H17-N1-N2-C3 -84°; N1-N2-C3-C4 -59°; C7-C8-N9-C10 -141°; N9-C10-C11-C12 151°; N2 on C3 axial; N9 on C8 axial | 0.000
2: H17-N1-N2-C3 88°; N1-N2-C3-C4 -62°; C7-C8-N9-C10 -117°; N9-C10-C11-C12 -93°; N2 on C3 axial; N9 on C8 axial | 0.067
3: H17-N1-N2-C3 84°; N1-N2-C3-C4 -67°; C7-C8-N9-C10 -111°; N9-C10-C11-C12 60° | 0.128